# Bond dissociation enthalpies (computed, gas phase, 298.15 K, from a machine-learned potential, ±2 kJ/mol)

## C=COC(=O)CC#CC

| bond | radicals formed | bond dissociation enthalpy (kJ/mol) |
| --- | --- | --- |
| C-C | [C]#CCC(=O)OC=C + [CH3] | 529 |
| C-C | [CH2]C(=O)OC=C + [C]#CC | 494 |
| C-H | [CH]=COC(=O)CC#CC + [H] | 478 |
| C-H | C=[C]OC(=O)CC#CC + [H] | 473 |
| C-O | [CH]=C + CC#CCC([O])=O | 420 |
| C-H | [CH2]C#CCC(=O)OC=C + [H] | 383 |
| C-H | C=COC(=O)[CH]C#CC + [H] | 352 |
| C-C | C=CO[C]=O + [CH2]C#CC | 335 |
| C-O | C=C[O] + CC#CC[C]=O | 317 |

## O=C(O)c1ncc(CO)cn1

| bond | radicals formed | bond dissociation enthalpy (kJ/mol) |
| --- | --- | --- |
| O-H | [O]C(=O)c1ncc(CO)cn1 + [H] | 462 |
| C-O | O=[C]c1ncc(CO)cn1 + [OH] | 460 |
| C-H | O=C(O)c1n[c]c(CO)cn1 + [H] | 445 |
| O-H | [O]Cc1cnc(C(=O)O)nc1 + [H] | 443 |
| C-C | O=C(O)c1nc[c]cn1 + [CH2]O | 425 |
| C-C | O=[C]O + OCc1cn[c]nc1 | 415 |
| C-H | O=C(O)c1ncc([CH]O)cn1 + [H] | 341 |
| C-O | [CH2]c1cnc(C(=O)O)nc1 + [OH] | 338 |

## N#CC1CCCCC1C=O

| bond | radicals formed | bond dissociation enthalpy (kJ/mol) |
| --- | --- | --- |
| C-C | [C]#N + O=CC1[CH]CCCC1 | 502 |
| C-H | N#CC1[CH]CCCC1C=O + [H] | 422 |
| C-H | N#CC1C[CH]CCC1C=O + [H] | 418 |
| C-H | N#CC1CCC[CH]C1C=O + [H] | 416 |
| C-H | N#CC1CC[CH]CC1C=O + [H] | 415 |
| C-H | N#C[C]1CCCCC1C=O + [H] | 383 |
| C-H | N#CC1CCCCC1[C]=O + [H] | 376 |
| C-H | N#CC1CCCC[C]1C=O + [H] | 370 |
| C-C | N#CC1[CH]CCCC1 + [CH]=O | 348 |